Bond dissociation enthalpies (computed, gas phase, 298.15 K, ±2 kJ/mol)

CC(=O)NC1CNCO1:

| bond | radicals formed | bond dissociation enthalpy (kJ/mol) |
| --- | --- | --- |
| N-H | CC(=O)[N]C1CNCO1 + hydrogen atom, [H] | 444.0 |
| C-H | [CH2]C(=O)NC1CNCO1 + hydrogen atom, [H] | 414.0 |
| C-H | CC(=O)NC1[CH]NCO1 + hydrogen atom, [H] | 411.3 |
| C-N | acetyl radical, C[C]=O + [NH]C1CNCO1 | 404.5 |
| C-N | CC([NH])=O + [CH]1CNCO1 | 402.9 |
| C-H | CC(=O)NC1CN[CH]O1 + hydrogen atom, [H] | 401.6 |
| N-H | CC(=O)NC1C[N]CO1 + hydrogen atom, [H] | 396.7 |
| C-H | CC(=O)N[C]1CNCO1 + hydrogen atom, [H] | 395.8 |
| C-C | methyl radical, [CH3] + O=[C]NC1CNCO1 | 370.6 |

CN(C)c1cccc(CCC#N)c1:

| bond | radicals formed | bond dissociation enthalpy (kJ/mol) |
| --- | --- | --- |
| C-C | [CH2]Cc1cccc(N(C)C)c1 + [C]#N | 511.7 |
| C-H | CN(C)c1cc[c]c(CCC#N)c1 + hydrogen atom, [H] | 475.5 |
| C-H | CN(C)c1c[c]cc(CCC#N)c1 + hydrogen atom, [H] | 469.4 |
| C-H | CN(C)c1[c]ccc(CCC#N)c1 + hydrogen atom, [H] | 466.9 |
| C-H | CN(C)c1[c]c(CCC#N)ccc1 + hydrogen atom, [H] | 466.2 |
| C-C | CN(C)c1c[c]ccc1 + [CH2]CC#N | 436.9 |
| C-N | C[N]C + N#CCCc1c[c]ccc1 | 399.4 |
| C-H | CN(C)c1cccc(C[CH]C#N)c1 + hydrogen atom, [H] | 391.0 |
| C-H | CN(C)c1cccc([CH]CC#N)c1 + hydrogen atom, [H] | 379.3 |
| C-H | [CH2]N(C)c1cccc(CCC#N)c1 + hydrogen atom, [H] | 376.1 |
| C-C | [CH2]c1cccc(N(C)C)c1 + [CH2]C#N | 302.7 |
| C-N | methyl radical, [CH3] + C[N]c1cccc(CCC#N)c1 | 295.1 |